**Geometry and vibrations of CC(C)[C@@H]1CCCCC1=O, C9H16O, calculated (isolated molecules, Å, at the energy minimum)**

26
CC(C)[C@@H]1CCCCC1=O
C 1.566 -0.812 -2.029
C 1.544 -0.026 -0.722
C 2.699 -0.484 0.164
C 0.215 -0.169 0.022
C -1.038 -0.005 -0.857
C -2.326 -0.168 -0.057
C -2.395 0.816 1.103
C -1.164 0.676 2.003
C 0.084 0.827 1.166
O 0.871 1.731 1.348
H 1.331 -1.865 -1.853
H 0.861 -0.426 -2.762
H 2.561 -0.768 -2.472
H 1.682 1.034 -0.944
H 3.654 -0.325 -0.337
H 2.610 -1.552 0.375
H 2.720 0.056 1.108
H 0.165 -1.173 0.465
H -1.013 -0.736 -1.663
H -1.015 0.986 -1.323
H -2.377 -1.190 0.332
H -3.187 -0.036 -0.713
H -2.433 1.836 0.712
H -3.302 0.665 1.688
H -1.164 -0.317 2.460
H -1.146 1.427 2.791

Harmonic vibrations (cm^-1): 73, 93, 134, 189, 226, 248, 275, 302, 324, 387, 413, 427, 454, 506, 582, 690, 763, 834, 850, 876, 908, 928, 931, 965, 982, 1014, 1047, 1078, 1090, 1109, 1152, 1171, 1175, 1207, 1235, 1262, 1286, 1304, 1330, 1348, 1351, 1368, 1375, 1390, 1403, 1411, 1421, 1480, 1493, 1495, 1495, 1505, 1510, 1512, 1525, 1767, 2986, 3019, 3025, 3026, 3027, 3034, 3040, 3049, 3081, 3090, 3095, 3098, 3102, 3120, 3121, 3135
Zero-point energy: 620 kJ/mol
Entropy at 298.15 K (vibrations below 60 cm^-1 counted as 60): 411.9 J/(mol K)
Rotational constants (GHz): 2.083, 1.026, 0.762